## Computed bonds broken and formed (gas phase, 298.15 K, bond dissociation enthalpies in kJ/mol, machine-learned potential, ±3 kJ/mol)

CC(=O)c1nc2ccc(C#N)cc2[nH]1 + water (O) → acetic acid (CC(=O)O) + N#Cc1ccc2nc[nH]c2c1; broken C-C in CC(=O)c1nc2ccc(C#N)cc2[nH]1 439, O-H in water (O) 496; formed C-O in acetic acid (CC(=O)O) 457, C-H in N#Cc1ccc2nc[nH]c2c1 487; ΔH 935 - 944 = -9 kJ/mol

CC(=O)c1nc2ccc(C(N)=O)cc2[nH]1 + water (O) → methanol (CO) + NC(=O)c1ccc2nc(C=O)[nH]c2c1; broken C-C in CC(=O)c1nc2ccc(C(N)=O)cc2[nH]1 382, O-H in water (O) 496; formed C-O in methanol (CO) 384, C-H in NC(=O)c1ccc2nc(C=O)[nH]c2c1 396; ΔH 878 - 780 = 98 kJ/mol